Bonds broken and formed (calculated, gas phase, 298.15 K, bond dissociation enthalpies in kJ/mol, machine-learned potential, ±1.8 kJ/mol):

CSCC(Br)=NO + hydrogen, [H][H] → hydrogen bromide, Br + CSCC=NO
Broken: Br-C in CSCC(Br)=NO 318.0, H-H in hydrogen, [H][H] 435.4
Formed: Br-H in hydrogen bromide, Br 364.7, C-H in CSCC=NO 441.3
ΔH = 753.4 - 806.0 = -52.6 kJ/mol